## Computed bond strengths (isolated molecules, 298.15 K, some bonds left out, ±2 kJ/mol)

### C#Cc1cccnc1CO

bond,radicals formed,bond dissociation enthalpy (kJ/mol)
C-C,[C]#C + OCc1[c]cccn1,588
C-H,[C]#Cc1cccnc1CO + [H],551
C-H,C#Cc1c[c]cnc1CO + [H],478
C-H,C#Cc1[c]ccnc1CO + [H],475
O-H,C#Cc1cccnc1C[O] + [H],456
C-H,C#Cc1cc[c]nc1CO + [H],455
C-C,C#Cc1[c]nccc1 + [CH2]O,416
C-O,C#Cc1cccnc1[CH2] + [OH],353
C-H,C#Cc1cccnc1[CH]O + [H],330

### COC1CCC(=O)C(C#N)C1

bond,radicals formed,bond dissociation enthalpy (kJ/mol)
C-C,COC1C[CH]C(=O)CC1 + [C]#N,458
C-H,COC1[CH]C(C#N)C(=O)CC1 + [H],418
C-H,COC1[CH]CC(=O)C(C#N)C1 + [H],416
C-H,[CH2]OC1CCC(=O)C(C#N)C1 + [H],402
C-H,CO[C]1CCC(=O)C(C#N)C1 + [H],402
C-H,COC1C[CH]C(=O)C(C#N)C1 + [H],389
C-O,C[O] + N#CC1C[CH]CCC1=O,364
C-H,COC1CCC(=O)[C](C#N)C1 + [H],363
C-O,[CH3] + N#CC1CC([O])CCC1=O,358

### OOCC=CCS

bond,radicals formed,bond dissociation enthalpy (kJ/mol)
C-H,OOCC=[C]CS + [H],456
C-H,OOC[C]=CCS + [H],455
C-C,[CH]=CCOO + [CH2]S,400
S-H,OOCC=CC[S] + [H],367
O-H,[O]OCC=CCS + [H],360
C-H,OO[CH]C=CCS + [H],348
C-H,OOCC=C[CH]S + [H],347
C-S,[CH2]C=CCOO + [SH],252
C-O,[O]O + [CH2]C=CCS,229
O-O,[OH] + [O]CC=CCS,187

### CN(C)c1cc(C2CC2)cc(N(C)C)c1

bond,radicals formed,bond dissociation enthalpy (kJ/mol)
C-H,CN(C)c1[c]c(C2CC2)cc(N(C)C)c1 + [H],467
C-C,CN(C)c1c[c]cc(N(C)C)c1 + [CH]1CC1,464
C-H,CN(C)c1[c]c(N(C)C)cc(C2CC2)c1 + [H],460
C-H,CN(C)c1cc(C2[CH]C2)cc(N(C)C)c1 + [H],448
C-H,CN(C)c1cc([C]2CC2)cc(N(C)C)c1 + [H],407
C-N,C[N]C + CN(C)c1c[c]cc(C2CC2)c1,389
C-H,[CH2]N(C)c1cc(C2CC2)cc(N(C)C)c1 + [H],372
C-N,[CH3] + C[N]c1cc(C2CC2)cc(N(C)C)c1,287

### CN(Cc1ccc(F)cc1)[N+](=O)[O-]

bond,radicals formed,bond dissociation enthalpy (kJ/mol)
C-F,CN(Cc1cc[c]cc1)[N+](=O)[O-] + [F],529
C-H,CN(Cc1c[c]c(F)cc1)[N+](=O)[O-] + [H],483
C-H,CN(Cc1[c]cc(F)cc1)[N+](=O)[O-] + [H],471
C-C,[CH2]N(C)[N+](=O)[O-] + Fc1cc[c]cc1,402
C-H,[CH2]N(Cc1ccc(F)cc1)[N+](=O)[O-] + [H],398
C-H,CN([CH]c1ccc(F)cc1)[N+](=O)[O-] + [H],362
C-N,[CH3] + O=[N+]([O-])[N]Cc1ccc(F)cc1,357
C-N,C[N][N+](=O)[O-] + [CH2]c1ccc(F)cc1,306
N-N,C[N]Cc1ccc(F)cc1 + O=[N+][O-],199

### C=CCN(C)C(=O)CS(C)(=O)=O

bond,radicals formed,bond dissociation enthalpy (kJ/mol)
C-H,[CH]=CCN(C)C(=O)CS(C)(=O)=O + [H],470
C-H,C=[C]CN(C)C(=O)CS(C)(=O)=O + [H],457
C-H,[CH2]S(=O)(=O)CC(=O)N(C)CC=C + [H],437
C-H,C=CCN(C)C(=O)[CH]S(C)(=O)=O + [H],426
C-N,C=CC[N]C + CS(=O)(=O)C[C]=O,406
C-C,[CH]=C + [CH2]N(C)C(=O)CS(C)(=O)=O,396
C-H,[CH2]N(CC=C)C(=O)CS(C)(=O)=O + [H],391
C-N,C=CC[N]C(=O)CS(C)(=O)=O + [CH3],384
C-C,C=CCN(C)[C]=O + [CH2]S(C)(=O)=O,375
C-H,C=C[CH]N(C)C(=O)CS(C)(=O)=O + [H],355
C-N,[CH2]C=C + C[N]C(=O)CS(C)(=O)=O,323
C-S,C=CCN(C)C(=O)C[S](=O)=O + [CH3],312
C-S,[CH2]C(=O)N(C)CC=C + C[S](=O)=O,292

### CC(OS(C)(=O)=O)N(C)C

bond,radicals formed,bond dissociation enthalpy (kJ/mol)
C-H,[CH2]S(=O)(=O)OC(C)N(C)C + [H],438
C-H,[CH2]C(OS(C)(=O)=O)N(C)C + [H],429
C-H,C[C](OS(C)(=O)=O)N(C)C + [H],405
C-H,[CH2]N(C)C(C)OS(C)(=O)=O + [H],397
C-C,[CH3] + CN(C)[CH]OS(C)(=O)=O,370
C-O,C[CH]N(C)C + CS([O])(=O)=O,369
C-N,C[CH]OS(C)(=O)=O + C[N]C,354
O-S,CC([O])N(C)C + C[S](=O)=O,351
C-N,C[N]C(C)OS(C)(=O)=O + [CH3],337
C-S,CC(O[S](=O)=O)N(C)C + [CH3],326

### CS(=O)(=O)N1C=CNC=C1

bond,radicals formed,bond dissociation enthalpy (kJ/mol)
C-H,CS(=O)(=O)N1C=[C]NC=C1 + [H],448
C-H,CS(=O)(=O)N1[C]=CNC=C1 + [H],444
C-H,[CH2]S(=O)(=O)N1C=CNC=C1 + [H],407
N-H,CS(=O)(=O)N1C=C[N]C=C1 + [H],291
N-S,C[S](=O)=O + C1=CNC=C[N]1,165